# Calculated conformers (gas phase, atoms numbered as in the SMILES, hydrogens last, ±0.1 kcal/mol)

## CC(=O)ON1CCO[C@H](CO)C1

conformer	shape	energy above the lowest (kcal/mol)
1	C1-C2-O4-N5 178°; C2-O4-N5-C6 -158°; O8-C9-C10-O11 -59°; C9-C10-O11-H23 54°; O4 on N5 equatorial; C10 on C9 equatorial	0.00
2	C1-C2-O4-N5 0°; C2-O4-N5-C6 -121°; O8-C9-C10-O11 60°; C9-C10-O11-H23 -53°; O4 on N5 equatorial; C10 on C9 equatorial	1.91
3	C1-C2-O4-N5 0°; C2-O4-N5-C6 -124°; O8-C9-C10-O11 -60°; C9-C10-O11-H23 56°; O4 on N5 equatorial; C10 on C9 equatorial	2.07
4	C1-C2-O4-N5 178°; C2-O4-N5-C6 -159°; O8-C9-C10-O11 -72°; C9-C10-O11-H23 165°; O4 on N5 equatorial; C10 on C9 equatorial	2.85
5	C1-C2-O4-N5 0°; C2-O4-N5-C6 -125°; O8-C9-C10-O11 176°; C9-C10-O11-H23 -180°; O4 on N5 equatorial; C10 on C9 equatorial	3.48

## CC(=O)ON1CCO[C@H](Cc2ccccc2)C1

conformer	shape	energy above the lowest (kcal/mol)
1	C1-C2-O4-N5 -176°; C2-O4-N5-C6 -85°; O8-C9-C10-C11 174°; C9-C10-C11-C12 -73°; O4 on N5 equatorial; C10 on C9 equatorial	0.00
2	C1-C2-O4-N5 -177°; C2-O4-N5-C6 -86°; O8-C9-C10-C11 -66°; C9-C10-C11-C12 -102°; O4 on N5 equatorial; C10 on C9 equatorial	0.43
3	C1-C2-O4-N5 -1°; C2-O4-N5-C6 -125°; O8-C9-C10-C11 174°; C9-C10-C11-C12 -75°; O4 on N5 equatorial; C10 on C9 equatorial	1.46
4	C1-C2-O4-N5 0°; C2-O4-N5-C6 -126°; O8-C9-C10-C11 -68°; C9-C10-C11-C12 -103°; O4 on N5 equatorial; C10 on C9 equatorial	2.24
5	C1-C2-O4-N5 178°; C2-O4-N5-C6 -163°; O8-C9-C10-C11 -71°; C9-C10-C11-C12 -102°	7.50

## CC(=O)ON1CCO[C@H](O)C1

conformer	shape	energy above the lowest (kcal/mol)
1	C1-C2-O4-N5 173°; C2-O4-N5-C6 88°; O8-C9-O10-H20 -89°; O4 on N5 equatorial; O10 on C9 axial	0.00
2	C1-C2-O4-N5 177°; C2-O4-N5-C6 85°; O8-C9-O10-H20 60°; O4 on N5 equatorial; O10 on C9 axial	1.66
3	C1-C2-O4-N5 -180°; C2-O4-N5-C6 -120°; O8-C9-O10-H20 58°; O4 on N5 equatorial; O10 on C9 equatorial	2.08
4	C1-C2-O4-N5 1°; C2-O4-N5-C6 123°; O8-C9-O10-H20 -87°; O4 on N5 equatorial; O10 on C9 axial	2.82
5	C1-C2-O4-N5 -1°; C2-O4-N5-C6 -122°; O8-C9-O10-H20 56°; O4 on N5 equatorial; O10 on C9 equatorial	3.25

## CC(=O)ON1CCO[C@H]([N+](=O)[O-])C1

conformer	shape	energy above the lowest (kcal/mol)
1	C1-C2-O4-N5 -178°; C2-O4-N5-C6 -162°; O8-C9-N10-O11 2°; O4 on N5 axial; N10 on C9 axial	0.00
2	C1-C2-O4-N5 -173°; C2-O4-N5-C6 -85°; O8-C9-N10-O11 174°; O4 on N5 axial; N10 on C9 axial	0.55
3	C1-C2-O4-N5 -177°; C2-O4-N5-C6 -85°; O8-C9-N10-O11 175°; O4 on N5 axial; N10 on C9 axial	0.69
4	C1-C2-O4-N5 -2°; C2-O4-N5-C6 -120°; O8-C9-N10-O11 176°; O4 on N5 axial; N10 on C9 axial	3.92
5	C1-C2-O4-N5 175°; C2-O4-N5-C6 87°; O8-C9-N10-O11 -19°; O4 on N5 axial; N10 on C9 equatorial	4.05

## CC(=O)ON1CCO[C@H](c2ccccc2)C1

conformer	shape	energy above the lowest (kcal/mol)
1	C1-C2-O4-N5 -173°; C2-O4-N5-C6 -86°; O8-C9-C10-C11 153°; O4 on N5 equatorial; C10 on C9 equatorial	0.00
2	C1-C2-O4-N5 -173°; C2-O4-N5-C6 -87°; O8-C9-C10-C11 -37°; O4 on N5 equatorial; C10 on C9 equatorial	0.03
3	C1-C2-O4-N5 -177°; C2-O4-N5-C6 -86°; O8-C9-C10-C11 157°; O4 on N5 equatorial; C10 on C9 equatorial	0.06
4	C1-C2-O4-N5 -174°; C2-O4-N5-C6 157°; O8-C9-C10-C11 149°; O4 on N5 axial; C10 on C9 equatorial	1.78
5	C1-C2-O4-N5 0°; C2-O4-N5-C6 -123°; O8-C9-C10-C11 146°; O4 on N5 equatorial; C10 on C9 equatorial	1.91

## CC(C)(C)[C@H]1CN(Br)CCO1

conformer	shape	energy above the lowest (kcal/mol)
1	C1-C2-C5-C6 179°; C2 on C5 equatorial; Br8 on N7 axial	0.00
2	C1-C2-C5-C6 -168°; C2 on C5 axial; Br8 on N7 equatorial	3.72
3	C1-C2-C5-C6 -177°	6.26
4	C1-C2-C5-C6 -57°	6.43